## Vibrations, calculated (gas phase, harmonic)

### O=C(NCCl)c1cccc(F)c1, C8H7ClFNO

Frequencies (harmonic, cm-1): 26, 44, 71, 133, 175, 240, 284, 314, 385, 412, 446, 496, 498, 530, 582, 667, 689, 707, 762, 782, 810, 903, 915, 920, 991, 1019, 1020, 1084, 1104, 1161, 1186, 1233, 1268, 1300, 1310, 1343, 1351, 1475, 1482, 1522, 1554, 1640, 1660, 1755, 3126, 3187, 3203, 3206, 3221, 3224, 3660
Zero-point energy: 87.3 kcal/mol
Entropy at 298.15 K (vibrations below 60 cm^-1 counted as 60): 435.4 J/(mol K)
Rotational constants (GHz): 2.171, 0.349, 0.313

### COC(S)(COC(F)(F)F)OC, C5H9F3O3S

Frequencies (harmonic, cm-1): 7, 49, 86, 98, 114, 158, 180, 207, 211, 221, 260, 280, 311, 361, 390, 433, 441, 461, 612, 622, 625, 682, 782, 862, 882, 927, 997, 1075, 1092, 1099, 1154, 1184, 1188, 1190, 1214, 1226, 1245, 1275, 1314, 1318, 1436, 1474, 1482, 1497, 1498, 1506, 1514, 1525, 2705, 3048, 3051, 3082, 3122, 3132, 3148, 3156, 3164
Zero-point energy: 94.9 kcal/mol
Entropy at 298.15 K (vibrations below 60 cm^-1 counted as 60): 484.6 J/(mol K)
Rotational constants (GHz): 1.335, 0.458, 0.430

### C=C(C)CCN=O, C5H9NO

Frequencies (harmonic, cm-1): 26, 58, 110, 181, 244, 376, 389, 427, 528, 576, 722, 778, 832, 922, 934, 971, 1008, 1034, 1069, 1105, 1193, 1230, 1307, 1348, 1369, 1418, 1453, 1472, 1482, 1496, 1505, 1590, 1708, 3030, 3040, 3052, 3090, 3099, 3121, 3131, 3146, 3235
Zero-point energy: 84.1 kcal/mol
Entropy at 298.15 K (vibrations below 60 cm^-1 counted as 60): 373.7 J/(mol K)
Rotational constants (GHz): 3.902, 1.763, 1.710